## Computed isomers (gas phase, 298.15 K)

### C12H11FO4 (±3 kJ/mol)

| isomer | relative enthalpy (kJ/mol) |
| --- | --- |
| CC(=O)OCC(=O)C(=O)Cc1ccc(F)cc1 | 0 |
| COC(=O)COC(=O)/C=C/c1ccc(F)cc1 | 2 |

### C9H13NO3 (±1 kJ/mol)

| isomer | relative enthalpy (kJ/mol) |
| --- | --- |
| CC(=O)N/C(=C\CC(=O)O)C1CC1 | 0 |
| CC(=O)N/C(=C/CC(=O)O)C1CC1 | 10 |

### C6H13N (±0.7 kJ/mol)

| isomer | relative enthalpy (kJ/mol) |
| --- | --- |
| CC(C)C/C=C/N | 2 |
| CC(C)C/C=C\N | 0 |

### C11H9NS (±1 kJ/mol)

| isomer | relative enthalpy (kJ/mol) |
| --- | --- |
| C(=C/c1ccns1)/c1ccccc1 | 12 |
| C(=C\c1ccns1)/c1ccccc1 | 0 |

### C8H13NO4S (±1 kJ/mol)

| isomer | relative enthalpy (kJ/mol) |
| --- | --- |
| CS(=O)(=O)[C@H]1CCC(=O)[C@H](C(N)=O)C1 | 0 |
| CS(=O)(=O)[C@H]1CCC(=O)[C@@H](C(N)=O)C1 | 6 |

### C14H15N5O2 (±1.3 kJ/mol)

| isomer | relative enthalpy (kJ/mol) |
| --- | --- |
| CCn1ccc([C@H](C#N)c2ncnc(OC)c2/C=N/O)c1 | 0 |
| CCn1ccc([C@H](C#N)c2ncnc(OC)c2/C=N\O)c1 | 5 |